**Tautomers (computed, gas phase, 298.15 K, from a machine-learned potential, ±3 kJ/mol)**

tautomer A	tautomer B	ΔH (A to B) (kJ/mol)	ΔG (A to B) (kJ/mol)	B at equilibrium (%)
NCCOC(=O)C(N)Cc1ccccc1	NCCOC(O)C(N)=Cc1ccccc1	82.3	86.7	<1
NCCOC(=O)C(N)Cc1ccccc1	NCCOC(O)=C(N)Cc1ccccc1	98.2	100.6	<1
NCCOC(=O)C(N)Cc1ccccc1	N=C(Cc1ccccc1)C(O)OCCN	91.9	95.6	<1